Conformers, computed (gas phase, atoms numbered as in the SMILES, hydrogens last, from a machine-learned potential, ±0.4 kJ/mol)

**CC(=O)NC(=O)C(=O)CC#N**

conformer: shape | ΔE (kJ/mol)
- 1: C1-C2-N4-C5 0°; C2-N4-C5-O6 0°; N4-C5-C7-O8 0°; C5-C7-C9-C10 180° | 0.00
- 2: C1-C2-N4-C5 2°; C2-N4-C5-O6 1°; N4-C5-C7-O8 -8°; C5-C7-C9-C10 -70° | 3.20
- 3: C1-C2-N4-C5 -174°; C2-N4-C5-O6 173°; N4-C5-C7-O8 -99°; C5-C7-C9-C10 -22° | 13.74
- 4: C1-C2-N4-C5 180°; C2-N4-C5-O6 0°; N4-C5-C7-O8 0°; C5-C7-C9-C10 -179° | 15.69

**C=C[C@H](C[C@@H](C=C)[N+](=O)[O-])c1ccco1**

- 1: C1-C2-C3-C4 128°; C2-C3-C4-C5 175°; C3-C4-C5-C6 -179°; C4-C5-C6-C7 -121°; C4-C5-N8-O9 124° | 0.00
- 2: C1-C2-C3-C4 2°; C2-C3-C4-C5 178°; C3-C4-C5-C6 -179°; C4-C5-C6-C7 -122°; C4-C5-N8-O9 -56° | 1.84
- 3: C1-C2-C3-C4 -121°; C2-C3-C4-C5 64°; C3-C4-C5-C6 67°; C4-C5-C6-C7 -122°; C4-C5-N8-O9 -72° | 2.93
- 4: C1-C2-C3-C4 128°; C2-C3-C4-C5 176°; C3-C4-C5-C6 178°; C4-C5-C6-C7 -1°; C4-C5-N8-O9 -34° | 4.36
- 5: C1-C2-C3-C4 1°; C2-C3-C4-C5 -180°; C3-C4-C5-C6 178°; C4-C5-C6-C7 116°; C4-C5-N8-O9 -41° | 5.64

**C=C[C@@H](C[C@@H](C=C)[N+](=O)[O-])c1ccco1**

- 1: C1-C2-C3-C4 109°; C2-C3-C4-C5 -64°; C3-C4-C5-C6 -179°; C4-C5-C6-C7 -121°; C4-C5-N8-O9 -58° | 0.00
- 2: C1-C2-C3-C4 113°; C2-C3-C4-C5 -64°; C3-C4-C5-C6 180°; C4-C5-C6-C7 -122°; C4-C5-N8-O9 119° | 0.52
- 3: C1-C2-C3-C4 -4°; C2-C3-C4-C5 -174°; C3-C4-C5-C6 70°; C4-C5-C6-C7 -117°; C4-C5-N8-O9 -67° | 4.10
- 4: C1-C2-C3-C4 -15°; C2-C3-C4-C5 -68°; C3-C4-C5-C6 177°; C4-C5-C6-C7 -123°; C4-C5-N8-O9 -63° | 5.77
- 5: C1-C2-C3-C4 -18°; C2-C3-C4-C5 -66°; C3-C4-C5-C6 -179°; C4-C5-C6-C7 -122°; C4-C5-N8-O9 -61° | 6.83

**CN(Cc1nnn([C@H](CO)OC(F)(F)F)n1)c1ccccc1**

- 1: C1-N2-C3-C4 -83°; N2-C3-C4-N5 72°; N6-N7-C8-C9 -127°; N7-C8-C9-O10 58°; C8-C9-O10-H31 -99° | 0.00
- 2: C1-N2-C3-C4 -80°; N2-C3-C4-N5 77°; N6-N7-C8-C9 -125°; N7-C8-C9-O10 -68°; C8-C9-O10-H31 60°; hydrogen bond O10-H···N16 2.16 Å | 9.28
- 3: C1-N2-C3-C4 -86°; N2-C3-C4-N5 -143°; N6-N7-C8-C9 -141°; N7-C8-C9-O10 55°; C8-C9-O10-H31 -79° | 11.68
- 4: C1-N2-C3-C4 99°; N2-C3-C4-N5 -87°; N6-N7-C8-C9 23°; N7-C8-C9-O10 58°; C8-C9-O10-H31 -80° | 15.28
- 5: C1-N2-C3-C4 -87°; N2-C3-C4-N5 52°; N6-N7-C8-C9 -112°; N7-C8-C9-O10 -64°; C8-C9-O10-H31 -55° | 19.95

**O=C[C@H](O)CC(=O)CC(=O)O**

- 1: O1-C2-C3-O4 136°; C2-C3-O4-H14 -76°; C2-C3-C5-C6 58°; C3-C5-C6-O7 37°; C5-C6-C8-C9 -58°; hydrogen bond O4-H···O7 2.01 Å | 0.00
- 2: O1-C2-C3-O4 -10°; C2-C3-O4-H14 11°; C2-C3-C5-C6 60°; C3-C5-C6-O7 -60°; C5-C6-C8-C9 62°; hydrogen bond O4-H···O1 2.02 Å | 0.57
- 3: O1-C2-C3-O4 144°; C2-C3-O4-H14 -72°; C2-C3-C5-C6 61°; C3-C5-C6-O7 27°; C5-C6-C8-C9 -168°; hydrogen bond O4-H···O7 2.02 Å | 4.41
- 4: O1-C2-C3-O4 164°; C2-C3-O4-H14 175°; C2-C3-C5-C6 -175°; C3-C5-C6-O7 -11°; C5-C6-C8-C9 64°; hydrogen bond O4-H···O7 2.15 Å | 4.83
- 5: O1-C2-C3-O4 -2°; C2-C3-O4-H14 13°; C2-C3-C5-C6 79°; C3-C5-C6-O7 140°; C5-C6-C8-C9 -63°; hydrogen bond O4-H···O1 2.08 Å | 5.02

**C[Si](C)(C)c1cccc(/C=C/CCl)c1**

- 1: C1-Si2-C5-C6 176°; C8-C9-C10-C11 168°; C10-C11-C12-Cl13 -117° | 0.00
- 2: C1-Si2-C5-C6 3°; C8-C9-C10-C11 13°; C10-C11-C12-Cl13 117° | 0.05
- 3: C1-Si2-C5-C6 -178°; C8-C9-C10-C11 4°; C10-C11-C12-Cl13 -118° | 0.06
- 4: C1-Si2-C5-C6 -177°; C8-C9-C10-C11 -169°; C10-C11-C12-Cl13 -117° | 0.10
- 5: C1-Si2-C5-C6 7°; C8-C9-C10-C11 -168°; C10-C11-C12-Cl13 -117° | 0.51